**Conformers, computed (isolated molecules, atoms numbered as in the SMILES, hydrogens last, ±0.1 kcal/mol)**

F/C=C\C1CC1:

{"conformer": "1", "shape": "C2-C3-C4-C5 -145°", "energy_above_the_lowest_kcal_per_mol": 0.00}
{"conformer": "2", "shape": "C2-C3-C4-C5 36°", "energy_above_the_lowest_kcal_per_mol": 1.74}

CP(C)c1cn[nH]c1CS[C@@H]1CC[C@H]2Nc3ncncc3[C@@H]2C1:

{"conformer": "1", "shape": "C1-P2-C4-C5 55°; N7-C8-C9-S10 55°; C8-C9-S10-C11 53°; C9-S10-C11-C12 -175°; S10 on C11 equatorial; N15 on C14 equatorial; C21 on C22 equatorial", "energy_above_the_lowest_kcal_per_mol": 0.00}
{"conformer": "2", "shape": "C1-P2-C4-C5 -55°; N7-C8-C9-S10 -50°; C8-C9-S10-C11 -60°; C9-S10-C11-C12 85°; S10 on C11 equatorial; N15 on C14 equatorial; C21 on C22 equatorial", "energy_above_the_lowest_kcal_per_mol": 1.33}
{"conformer": "3", "shape": "C1-P2-C4-C5 52°; N7-C8-C9-S10 60°; C8-C9-S10-C11 60°; C9-S10-C11-C12 -90°; S10 on C11 equatorial; N15 on C14 equatorial; C21 on C22 equatorial", "energy_above_the_lowest_kcal_per_mol": 2.08}

NC[C@@H](F)C(=O)O:

{"conformer": "1", "shape": "H8-N1-C2-C3 -167°; N1-C2-C3-F4 -56°; C2-C3-C5-O6 135°; C3-C5-O7-H13 8°; hydrogen bond O7-H···N1 1.80 Å", "energy_above_the_lowest_kcal_per_mol": 0.00}
{"conformer": "2", "shape": "H8-N1-C2-C3 55°; N1-C2-C3-F4 -63°; C2-C3-C5-O6 58°; C3-C5-O7-H13 0°", "energy_above_the_lowest_kcal_per_mol": 0.53}
{"conformer": "3", "shape": "H8-N1-C2-C3 -79°; N1-C2-C3-F4 170°; C2-C3-C5-O6 -133°; C3-C5-O7-H13 -9°; hydrogen bond O7-H···N1 1.82 Å", "energy_above_the_lowest_kcal_per_mol": 1.00}
{"conformer": "4", "shape": "H8-N1-C2-C3 172°; N1-C2-C3-F4 64°; C2-C3-C5-O6 58°; C3-C5-O7-H13 0°", "energy_above_the_lowest_kcal_per_mol": 1.02}
{"conformer": "5", "shape": "H8-N1-C2-C3 -65°; N1-C2-C3-F4 63°; C2-C3-C5-O6 -110°; C3-C5-O7-H13 -179°", "energy_above_the_lowest_kcal_per_mol": 1.16}